Calculated bond strengths (isolated molecules, 298.15 K, from a machine-learned potential, ±0.02 eV)

CCOCOC(F)(F)F:

bond	radicals formed	bond dissociation enthalpy (eV)
C-C	methyl radical, [CH3] + [CH2]OCOC(F)(F)F	3.887
C-O	ethyl radical, [CH2]C + [O]COC(F)(F)F	3.749
C-O	CC[O] + [CH2]OC(F)(F)F	3.943
C-O	[CH2]OCC + [O]C(F)(F)F	4.324
C-O	CCOC[O] + F[C](F)F	4.436
C-F	CCOCO[C](F)F + fluorine atom, [F]	5.538
C-H	[CH2]COCOC(F)(F)F + hydrogen atom, [H]	4.459
C-H	C[CH]OCOC(F)(F)F + hydrogen atom, [H]	4.191
C-H	CCO[CH]OC(F)(F)F + hydrogen atom, [H]	4.280

CCOCS(C)(=O)=O:

bond	radicals formed	bond dissociation enthalpy (eV)
C-C	methyl radical, [CH3] + [CH2]OCS(C)(=O)=O	3.880
C-O	ethyl radical, [CH2]C + CS(=O)(=O)C[O]	3.851
C-O	CC[O] + [CH2]S(C)(=O)=O	3.784
C-S	[CH2]OCC + C[S](=O)=O	2.915
C-S	CCOC[S](=O)=O + methyl radical, [CH3]	3.076
C-H	[CH2]COCS(C)(=O)=O + hydrogen atom, [H]	4.449
C-H	C[CH]OCS(C)(=O)=O + hydrogen atom, [H]	4.185
C-H	CCO[CH]S(C)(=O)=O + hydrogen atom, [H]	4.173
C-H	[CH2]S(=O)(=O)COCC + hydrogen atom, [H]	4.540

CCOCSC:

bond	radicals formed	bond dissociation enthalpy (eV)
C-C	methyl radical, [CH3] + [CH2]OCSC	3.817
C-O	ethyl radical, [CH2]C + CSC[O]	3.686
C-O	CC[O] + [CH2]SC	3.444
C-S	[CH2]OCC + C[S]	3.081
C-S	CCOC[S] + methyl radical, [CH3]	3.212
C-H	[CH2]COCSC + hydrogen atom, [H]	4.450
C-H	C[CH]OCSC + hydrogen atom, [H]	4.145
C-H	CCO[CH]SC + hydrogen atom, [H]	4.046
C-H	[CH2]SCOCC + hydrogen atom, [H]	4.098

CCOC[N+](=O)[O-]:

bond	radicals formed	bond dissociation enthalpy (eV)
C-C	methyl radical, [CH3] + [CH2]OC[N+](=O)[O-]	3.922
C-O	ethyl radical, [CH2]C + [O]C[N+](=O)[O-]	3.819
C-O	CC[O] + [CH2][N+](=O)[O-]	3.780
C-H	[CH2]COC[N+](=O)[O-] + hydrogen atom, [H]	4.462
C-H	C[CH]OC[N+](=O)[O-] + hydrogen atom, [H]	4.232
C-H	CCO[CH][N+](=O)[O-] + hydrogen atom, [H]	4.058
C-N	[CH2]OCC + O=[N+][O-]	2.557

CCOCc1ccccc1:

bond	radicals formed	bond dissociation enthalpy (eV)
C-C	methyl radical, [CH3] + [CH2]OCc1ccccc1	3.804
C-O	ethyl radical, [CH2]C + [O]Cc1ccccc1	3.726
C-O	CC[O] + benzyl radical, [CH2]c1ccccc1	3.169
C-C	[CH2]OCC + phenyl radical, [c]1ccccc1	4.288
C-H	[CH2]COCc1ccccc1 + hydrogen atom, [H]	4.443
C-H	C[CH]OCc1ccccc1 + hydrogen atom, [H]	4.131
C-H	CCO[CH]c1ccccc1 + hydrogen atom, [H]	3.608
C-H	CCOCc1[c]cccc1 + hydrogen atom, [H]	4.883
C-H	CCOCc1c[c]ccc1 + hydrogen atom, [H]	4.877
C-H	CCOCc1cc[c]cc1 + hydrogen atom, [H]	4.893

CN(C)COCBr:

bond	radicals formed	bond dissociation enthalpy (eV)
C-N	methyl radical, [CH3] + C[N]COCBr	3.461
C-N	C[N]C + [CH2]OCBr	3.591
C-O	[CH2]N(C)C + [O]CBr	3.573
C-O	CN(C)C[O] + [CH2]Br	3.771
C-Br	[CH2]OCN(C)C + bromine atom, [Br]	3.008
C-H	[CH2]N(C)COCBr + hydrogen atom, [H]	4.033
C-H	CN(C)[CH]OCBr + hydrogen atom, [H]	4.198
C-H	CN(C)CO[CH]Br + hydrogen atom, [H]	4.187

CN(C)COCC#N:

bond	radicals formed	bond dissociation enthalpy (eV)
C-N	methyl radical, [CH3] + C[N]COCC#N	3.461
C-N	C[N]C + [CH2]OCC#N	3.592
C-O	[CH2]N(C)C + N#CC[O]	3.676
C-O	CN(C)C[O] + [CH2]C#N	3.268
C-C	[CH2]OCN(C)C + [C]#N	4.951
C-H	[CH2]N(C)COCC#N + hydrogen atom, [H]	4.195
C-H	CN(C)[CH]OCC#N + hydrogen atom, [H]	4.106
C-H	CN(C)CO[CH]C#N + hydrogen atom, [H]	3.803

CN(C)COCC(=O)O:

bond	radicals formed	bond dissociation enthalpy (eV)
C-N	methyl radical, [CH3] + C[N]COCC(=O)O	3.522
C-N	C[N]C + [CH2]OCC(=O)O	3.625
C-O	[CH2]N(C)C + [O]CC(=O)O	3.665
C-O	CN(C)C[O] + [CH2]C(=O)O	3.498
C-C	[CH2]OCN(C)C + O=[C]O	3.844
C-O	CN(C)COC[C]=O + hydroxyl radical, [OH]	4.771
C-H	[CH2]N(C)COCC(=O)O + hydrogen atom, [H]	4.135
C-H	CN(C)[CH]OCC(=O)O + hydrogen atom, [H]	4.151
C-H	CN(C)CO[CH]C(=O)O + hydrogen atom, [H]	3.833
O-H	CN(C)COCC([O])=O + hydrogen atom, [H]	4.637